Calculated electron affinities of radicals (gas phase, 298.15 K, from a machine-learned potential, ±0.4 kcal/mol)

radical: anion | electron affinity (kcal/mol)
[O-][O+]=C[C]1CO1: [O-][O+]=C[C-]1CO1 | 40.1
[O-][O+]=C[CH]O: [O-][O+]=C[CH-]O | 48.8